# Effects of one substituent (computed, gas phase, 298.15 K, ±0.02 eV)

## Bond dissociation enthalpy

substituent	molecule	product	bond dissociation enthalpy (eV)
dimethylamino	CN(C)c1cc2cccc(Br)c2[nH]1	CN(C)C1=Cc2cccc(Br)c2[N]1 + [H]	3.623
amino	Nc1cc2cccc(Br)c2[nH]1	NC1=Cc2cccc(Br)c2[N]1 + [H]	3.700
hydroxy	Oc1cc2cccc(Br)c2[nH]1	OC1=Cc2cccc(Br)c2[N]1 + [H]	3.711
methoxy	COc1cc2cccc(Br)c2[nH]1	COC1=Cc2cccc(Br)c2[N]1 + [H]	3.729
fluoro	Fc1cc2cccc(Br)c2[nH]1	FC1=Cc2cccc(Br)c2[N]1 + [H]	3.857
acetamido	CC(=O)Nc1cc2cccc(Br)c2[nH]1	CC(=O)NC1=Cc2cccc(Br)c2[N]1 + [H]	3.891
acetoxy	CC(=O)Oc1cc2cccc(Br)c2[nH]1	CC(=O)OC1=Cc2cccc(Br)c2[N]1 + [H]	3.966
cyclopropyl	Brc1cccc2cc(C3CC3)[nH]c12	Brc1cccc2c1[N]C(C1CC1)=C2 + [H]	3.969
chloro	Clc1cc2cccc(Br)c2[nH]1	ClC1=Cc2cccc(Br)c2[N]1 + [H]	3.997
methylthio	CSc1cc2cccc(Br)c2[nH]1	CSC1=Cc2cccc(Br)c2[N]1 + [H]	4.006
bromo	Brc1cc2cccc(Br)c2[nH]1	BrC1=Cc2cccc(Br)c2[N]1 + [H]	4.013
hydroxymethyl	OCc1cc2cccc(Br)c2[nH]1	OCC1=Cc2cccc(Br)c2[N]1 + [H]	4.019
isopropyl	CC(C)c1cc2cccc(Br)c2[nH]1	CC(C)C1=Cc2cccc(Br)c2[N]1 + [H]	4.026
phenyl	Brc1cccc2cc(-c3ccccc3)[nH]c12	Brc1cccc2c1[N]C(c1ccccc1)=C2 + [H]	4.030
carbamoyl	NC(=O)c1cc2cccc(Br)c2[nH]1	NC(=O)C1=Cc2cccc(Br)c2[N]1 + [H]	4.055
tert-butyl	CC(C)(C)c1cc2cccc(Br)c2[nH]1	CC(C)(C)C1=Cc2cccc(Br)c2[N]1 + [H]	4.057
ethyl	CCc1cc2cccc(Br)c2[nH]1	CCC1=Cc2cccc(Br)c2[N]1 + [H]	4.066
benzyl	Brc1cccc2cc(Cc3ccccc3)[nH]c12	Brc1cccc2c1[N]C(Cc1ccccc1)=C2 + [H]	4.072
vinyl	C=Cc1cc2cccc(Br)c2[nH]1	C=CC1=Cc2cccc(Br)c2[N]1 + [H]	4.078
aminomethyl	NCc1cc2cccc(Br)c2[nH]1	NCC1=Cc2cccc(Br)c2[N]1 + [H]	4.116
trifluoromethyl	FC(F)(F)c1cc2cccc(Br)c2[nH]1	FC(F)(F)C1=Cc2cccc(Br)c2[N]1 + [H]	4.121
H	Brc1cccc2cc[nH]c12	Brc1cccc2c1[N]C=C2 + [H]	4.122
ethynyl	C#Cc1cc2cccc(Br)c2[nH]1	C#CC1=Cc2cccc(Br)c2[N]1 + [H]	4.153
methylsulfonyl	CS(=O)(=O)c1cc2cccc(Br)c2[nH]1	CS(=O)(=O)C1=Cc2cccc(Br)c2[N]1 + [H]	4.155
cyano	N#Cc1cc2cccc(Br)c2[nH]1	N#CC1=Cc2cccc(Br)c2[N]1 + [H]	4.163
carboxy	O=C(O)c1cc2cccc(Br)c2[nH]1	O=C(O)C1=Cc2cccc(Br)c2[N]1 + [H]	4.184
acetyl	CC(=O)c1cc2cccc(Br)c2[nH]1	CC(=O)C1=Cc2cccc(Br)c2[N]1 + [H]	4.195
nitro	O=[N+]([O-])c1cc2cccc(Br)c2[nH]1	O=[N+]([O-])C1=Cc2cccc(Br)c2[N]1 + [H]	4.208
formyl	O=Cc1cc2cccc(Br)c2[nH]1	O=CC1=Cc2cccc(Br)c2[N]1 + [H]	4.221
methoxycarbonyl	COC(=O)c1cc2cccc(Br)c2[nH]1	COC(=O)C1=Cc2cccc(Br)c2[N]1 + [H]	4.279

substituent	molecule	product	bond dissociation enthalpy (eV)
4-nitrophenyl	N=C(Cc1ccc([N+](=O)[O-])cc1)B(O)O	[N]=C(Cc1ccc([N+](=O)[O-])cc1)B(O)O + [H]	3.821
methylthio	CSCC(=N)B(O)O	CSCC(=[N])B(O)O + [H]	3.821
H	CC(=N)B(O)O	CC(=[N])B(O)O + [H]	3.840
trimethylsilyl	C[Si](C)(C)CC(=N)B(O)O	C[Si](C)(C)CC(=[N])B(O)O + [H]	3.856
fluoromethyl	N=C(CCF)B(O)O	[N]=C(CCF)B(O)O + [H]	3.861
fluoro	N=C(CF)B(O)O	[N]=C(CF)B(O)O + [H]	3.866
4-aminophenyl	N=C(Cc1ccc(N)cc1)B(O)O	[N]=C(Cc1ccc(N)cc1)B(O)O + [H]	3.880

## Proton affinity

substituent	molecule	product	proton affinity (eV)
cyano	CN1CCOC(C#N)C1	CN1CC[OH+]C(C#N)C1	7.930
nitro	CN1CCOC([N+](=O)[O-])C1	CN1CC[OH+]C([N+](=O)[O-])C1	8.003
trifluoromethyl	CN1CCOC(C(F)(F)F)C1	CN1CC[OH+]C(C(F)(F)F)C1	8.079
fluoro	CN1CCOC(F)C1	CN1CC[OH+]C(F)C1	8.133
bromo	CN1CCOC(Br)C1	CN1CC[OH+]C(Br)C1	8.151
chloro	CN1CCOC(Cl)C1	CN1CC[OH+]C(Cl)C1	8.164
methylsulfonyl	CN1CCOC(S(C)(=O)=O)C1	CN1CC[OH+]C(S(C)(=O)=O)C1	8.381
formyl	CN1CCOC(C=O)C1	CN1CC[OH+]C(C=O)C1	8.477
H	CN1CCOCC1	CN1CC[OH+]CC1	8.490
ethynyl	C#CC1CN(C)CCO1	C#CC1CN(C)CC[OH+]1	8.501
mercapto	CN1CCOC(S)C1	CN1CC[OH+]C(S)C1	8.511
carboxy	CN1CCOC(C(=O)O)C1	CN1CC[OH+]C(C(=O)O)C1	8.546
vinyl	C=CC1CN(C)CCO1	C=CC1CN(C)CC[OH+]1	8.605
methoxy	COC1CN(C)CCO1	COC1CN(C)CC[OH+]1	8.627
methyl	CC1CN(C)CCO1	CC1CN(C)CC[OH+]1	8.633
hydroxy	CN1CCOC(O)C1	CN1CC[OH+]C(O)C1	8.643
methylthio	CSC1CN(C)CCO1	CSC1CN(C)CC[OH+]1	8.649
acetyl	CC(=O)C1CN(C)CCO1	CC(=O)C1CN(C)CC[OH+]1	8.665
ethyl	CCC1CN(C)CCO1	CCC1CN(C)CC[OH+]1	8.699
phenyl	CN1CCOC(c2ccccc2)C1	CN1CC[OH+]C(c2ccccc2)C1	8.714
isopropyl	CC(C)C1CN(C)CCO1	CC(C)C1CN(C)CC[OH+]1	8.747
tert-butyl	CN1CCOC(C(C)(C)C)C1	CN1CC[OH+]C(C(C)(C)C)C1	8.758
methoxycarbonyl	COC(=O)C1CN(C)CCO1	COC(=O)C1CN(C)CC[OH+]1	8.783
hydroxymethyl	CN1CCOC(CO)C1	CN1CC[OH+]C(CO)C1	8.807
cyclopropyl	CN1CCOC(C2CC2)C1	CN1CC[OH+]C(C2CC2)C1	8.819
acetoxy	CC(=O)OC1CN(C)CCO1	CC(=O)OC1CN(C)CC[OH+]1	8.862
benzyl	CN1CCOC(Cc2ccccc2)C1	CN1CC[OH+]C(Cc2ccccc2)C1	8.868